**Enthalpies of isomers (calculated, isolated molecules, 298.15 K)**

**C5H6BN3O5 (±3 kJ/mol)**

isomer: relative enthalpy (kJ/mol)
- COC(=O)OB(O)c1ncc(O)nn1: 68
- NC(=O)OB(O)n1cnc2c1OCO2: 0

**C8H12O4 (±2 kJ/mol)**

- O=C(/C=C\[C@H](O)CCO)[C@@H]1CO1: 215
- C#CCC[C@H](O)[C@@H](O)C(=O)OC: 163
- CC#C[C@H](O)[C@H](O)CC(=O)OC: 152
- C#CC[C@H](O)[C@H](O)COC(C)=O: 148
- COCC(=O)/C=C/[C@H](O)C(C)=O: 140
- C#CCC[C@H](O)[C@H](O)OC(C)=O: 124
- CO[C@H](O)[C@H](O)Cc1ccco1: 100
- OCC[C@H](O)[C@@H](O)c1ccco1: 96
- CC#CC[C@H](O)[C@H](O)CC(=O)O: 94
- OC[C@H](O)[C@@H](O)Cc1ccco1: 86
- CCC(=O)/C=C/[C@H](O)OC(C)=O: 15
- CCC(=O)/C=C\[C@H](O)CC(=O)O: 0

**C5H8O3S (±0.8 kJ/mol)**

- O=C(O)CC/C(O)=C\S: 8
- O=C(O)CC/C(O)=C/S: 0

**C7H15NOSi (±1.9 kJ/mol)**

- C[Si](C)(C)/C=C/[C@H](N)C=O: 109
- CC(=O)C/N=C/[Si](C)(C)C: 98
- CC(=O)CC(=N)[Si](C)(C)C: 64
- CC(C)(C)CO[SiH2]CC#N: 24
- C[Si](C)(C)C/C=C/C(N)=O: 0

**C8H13N3O (±2 kJ/mol)**

- CC(C)C/C=C/CC(=O)N=[N+]=[N-]: 227
- CCOCN(C)c1ccncn1: 105
- C=C(C)[C@H](N)C(=O)NCCC#N: 72
- C=C(C)CNC(=O)[C@H](N)CC#N: 71
- CC(=O)Nc1cc(C(C)C)[nH]n1: 27
- CC(C)(C)c1cc(C(N)=O)n[nH]1: 0

**C7H12O3 (±0.8 kJ/mol)**

- CC(=O)O[C@H]1CC[C@@H](O)C1: 1
- CC(=O)O[C@H]1CC[C@H](O)C1: 0

**C11H13NO3 (±1 kJ/mol)**

- COC(=O)[C@H]1N[C@H]1c1ccc(OC)cc1: 12
- COC(=O)[C@H]1N[C@@H]1c1ccc(OC)cc1: 0

**C13H23N (±1 kJ/mol)**

- C1CC[C@H]2C[C@H]3NCC[C@@H]3C[C@H]2CC1: 9
- C1CC[C@H]2C[C@H]3CCN[C@H]3C[C@H]2CC1: 6
- C1CC[C@H]2C[C@H]3CCN[C@@H]3C[C@@H]2CC1: 5
- C1CC[C@H]2C[C@H]3CCN[C@H]3C[C@@H]2CC1: 0